Reaction enthalpies from bond strengths, calculated (isolated molecules, 298.15 K, bond dissociation enthalpies in kcal/mol, ±0.5 kcal/mol)

C=Cc1coc(CC)n1 + F (hydrogen fluoride) -> C=CF + CCc1ncco1
Broken: C-C in C=Cc1coc(CC)n1 124.0, F-H in F (hydrogen fluoride) 136.3
Formed: C-F in C=CF 124.1, C-H in CCc1ncco1 118.6
ΔH = 260.3 - 242.7 = 17.6 kcal/mol

C=Cc1coc(CN)n1 + BrBr (bromine) -> C=Cc1coc(Br)n1 + NCBr
Broken: C-C in C=Cc1coc(CN)n1 105.1, Br-Br in BrBr (bromine) 46.0
Formed: C-Br in C=Cc1coc(Br)n1 84.0, C-Br in NCBr 68.1
ΔH = 151.1 - 152.1 = -1.0 kcal/mol

C=Cc1coc(O)n1 + F (hydrogen fluoride) -> C=CF + Oc1ncco1
Broken: C-C in C=Cc1coc(O)n1 125.0, F-H in F (hydrogen fluoride) 136.3
Formed: C-F in C=CF 124.1, C-H in Oc1ncco1 119.3
ΔH = 261.3 - 243.4 = 17.9 kcal/mol

C=Cc1cocn1 + O (water) -> Oc1cocn1 + C=C (ethylene)
Broken: C-C in C=Cc1cocn1 124.3, O-H in O (water) 118.6
Formed: C-O in Oc1cocn1 117.8, C-H in C=C (ethylene) 110.5
ΔH = 242.9 - 228.3 = 14.6 kcal/mol